# Bonds broken and formed, computed (gas phase, 298.15 K, bond dissociation enthalpies in kcal/mol, ±0.5 kcal/mol)

NC(=O)C(O)C(=O)CF + chloromethane (CCl) → acetamide (CC(N)=O) + O=C(CF)C(O)Cl: ΔH 0.1 kcal/mol
  broken: C-C in NC(=O)C(O)C(=O)CF 69.1, C-Cl in chloromethane (CCl) 83.6
  formed: C-C in acetamide (CC(N)=O) 87.7, C-Cl in O=C(CF)C(O)Cl 64.9

FCNCCl + chloromethane (CCl) → CN(CF)CCl + hydrogen chloride (Cl): ΔH -3.5 kcal/mol
  broken: N-H in FCNCCl 101.5, C-Cl in chloromethane (CCl) 83.6
  formed: N-C in CN(CF)CCl 85.6, H-Cl in hydrogen chloride (Cl) 103.0

CC(=O)OCCS + hydrogen chloride (Cl) → chloromethane (CCl) + O=COCCS: ΔH 14.8 kcal/mol
  broken: C-C in CC(=O)OCCS 94.7, Cl-H in hydrogen chloride (Cl) 103.0
  formed: C-Cl in chloromethane (CCl) 83.6, C-H in O=COCCS 99.3

CN(C)C1NCCCS1 + chloromethane (CCl) → methane (C) + CN(C)C1(Cl)NCCCS1: ΔH -9.7 kcal/mol
  broken: H-C in CN(C)C1NCCCS1 88.1, C-Cl in chloromethane (CCl) 83.6
  formed: H-C in methane (C) 104.7, C-Cl in CN(C)C1(Cl)NCCCS1 76.7